# Bonds broken and formed (computed, isolated molecules, 298.15 K, bond dissociation enthalpies in kJ/mol, ±2 kJ/mol)

CC(=O)CC(C)C + ClCl (chlorine) -> CC(C)CC(=O)Cl + CCl (chloromethane)
Broken: C-C in CC(=O)CC(C)C 353, Cl-Cl in ClCl (chlorine) 242
Formed: C-Cl in CC(C)CC(=O)Cl 354, C-Cl in CCl (chloromethane) 350
ΔH = 595 - 704 = -109 kJ/mol

CC(=O)CC(F)F + O (water) -> CC(=O)C(O)C(F)F + [H][H] (hydrogen)
Broken: C-H in CC(=O)CC(F)F 402, O-H in O (water) 496
Formed: C-O in CC(=O)C(O)C(F)F 384, H-H in [H][H] (hydrogen) 435
ΔH = 898 - 819 = 79 kJ/mol